Computed geometry and vibrations (isolated molecules, Å, at the energy minimum)

CO[C@H]1[C@H](C(C)=O)NC[C@@H]2S[C@@]12Cl, C8H12ClNO2S:

25
CO[C@H]1[C@H](C(C)=O)NC[C@@H]2S[C@@]12Cl
Cl -0.26 -2.24 -1.62
H -1.18 -0.92 0.52
H 1.64 -0.74 -2.90
C -2.15 1.90 0.55
C -0.16 -0.53 0.41
C 0.12 -1.11 2.66
C 1.94 -0.76 -0.75
H 2.57 0.63 -2.27
C 0.72 -1.50 -0.35
H 0.44 1.50 0.09
H 0.54 -0.71 3.58
S 2.24 -2.40 -0.04
C -1.54 1.27 -0.67
H -1.85 1.36 1.45
H 0.60 -2.05 2.42
H -3.23 1.93 0.46
H 2.20 -0.04 0.03
H -0.23 0.38 -2.49
H -0.96 -1.27 2.79
O -2.16 1.12 -1.71
C -0.11 0.78 -0.53
O 0.35 -0.14 1.65
H -1.76 2.91 0.64
C 1.75 -0.06 -2.06
N 0.48 0.70 -1.86

Vibrational wavenumbers, cm⁻¹: 54, 75, 112, 135, 136, 152, 164, 209, 222, 247, 256, 303, 328, 347, 391, 418, 456, 508, 554, 602, 620, 676, 734, 740, 804, 889, 919, 928, 947, 991, 1013, 1058, 1076, 1116, 1144, 1149, 1159, 1187, 1196, 1223, 1234, 1271, 1296, 1318, 1344, 1358, 1382, 1400, 1402, 1473, 1480, 1484, 1499, 1509, 1515, 1516, 1780, 3014, 3018, 3043, 3047, 3068, 3089, 3110, 3115, 3132, 3154, 3164, 3553
Zero-point energy: 520 kJ/mol
Entropy at 298.15 K (vibrations below 60 cm^-1 counted as 60): 480.8 J/(mol K)
Rotational constants (GHz): 0.879, 0.560, 0.446

O=Cc1nc2ccc(Br)cc2[nH]1, C8H5BrN2O:

17
O=Cc1nc2ccc(Br)cc2[nH]1
N -0.50 1.01 1.08
H 1.70 -0.78 -2.23
Br -1.64 -4.00 -0.39
H -1.10 1.25 1.85
C -1.12 -1.36 0.47
C -0.76 -2.33 -0.44
C 0.93 -0.94 -1.49
C 0.62 3.22 1.06
H 1.39 3.81 0.56
C 0.25 -2.14 -1.41
C 0.59 0.07 -0.59
C 0.43 1.86 0.54
C -0.42 -0.16 0.37
H -1.89 -1.53 1.20
N 1.10 1.34 -0.46
H 0.48 -2.95 -2.09
O -0.04 3.64 1.99

Vibrational wavenumbers, cm⁻¹: 72, 120, 121, 224, 230, 265, 267, 369, 415, 435, 491, 544, 606, 628, 681, 690, 760, 768, 830, 850, 861, 929, 971, 1010, 1017, 1070, 1144, 1196, 1250, 1301, 1317, 1356, 1370, 1458, 1474, 1516, 1555, 1615, 1663, 1740, 3022, 3208, 3216, 3222, 3655
Zero-point energy: 308 kJ/mol
Entropy at 298.15 K (vibrations below 60 cm^-1 counted as 60): 412.8 J/(mol K)
Rotational constants (GHz): 2.503, 0.280, 0.252

CO[C@H]1CC[C@H]2SCO[C@]2(NC(=O)c2ccc3ccsc3c2)CC1, C18H21NO3S2:

45
CO[C@H]1CC[C@H]2SCO[C@]2(NC(=O)c2ccc3ccsc3c2)CC1
C 0.95 -0.05 1.79
H -3.38 0.03 -1.91
H -2.96 2.05 -1.08
C -2.09 1.49 1.16
H -2.40 -0.50 -0.58
C 1.42 0.10 3.10
O -0.80 -2.44 -0.22
H 2.46 -1.98 -2.22
C 2.28 0.72 5.33
C -2.01 1.52 -1.21
H 0.69 1.98 -1.32
H -1.77 -1.79 -2.42
H 2.67 1.27 6.17
H -1.68 2.11 -3.24
C 2.01 -0.61 5.26
C -2.36 0.05 -1.52
C -0.00 -1.54 0.00
H 1.14 -3.12 4.20
C 0.01 -0.64 -2.32
H -1.32 3.34 -2.05
C -1.22 2.27 -2.27
C 1.99 -1.55 -3.10
H 2.16 -1.29 6.09
S 1.95 1.56 3.86
O 0.59 -1.70 -3.07
O -1.29 1.67 0.02
H 2.36 -2.02 -4.00
C 1.09 -2.26 3.53
N 0.43 -0.67 -0.95
H -1.47 1.73 2.02
H -2.96 2.16 1.14
H -1.71 -0.44 -3.53
H 0.78 2.73 -2.90
C 0.56 -1.31 1.37
C 0.62 -2.41 2.25
C 0.28 1.95 -2.32
C -1.50 -0.75 -2.51
H 0.85 0.81 1.15
C 0.57 0.62 -2.99
H 1.21 -0.08 -0.71
H -2.44 0.46 1.26
S 2.35 0.26 -3.12
H 0.16 0.63 -4.00
C 1.51 -1.00 3.98
H 0.28 -3.37 1.88

Vibrational wavenumbers, cm⁻¹: 23, 29, 45, 66, 82, 104, 105, 115, 138, 140, 203, 205, 220, 234, 240, 245, 272, 288, 301, 334, 343, 358, 406, 412, 424, 448, 466, 488, 500, 512, 521, 526, 544, 585, 608, 623, 654, 685, 702, 729, 744, 766, 774, 782, 787, 807, 830, 853, 859, 880, 899, 905, 917, 925, 949, 954, 967, 970, 986, 1026, 1065, 1068, 1073, 1079, 1096, 1105, 1132, 1140, 1149, 1160, 1180, 1185, 1202, 1210, 1223, 1231, 1238, 1253, 1281, 1287, 1294, 1307, 1325, 1336, 1347, 1362, 1369, 1375, 1390, 1393, 1398, 1411, 1416, 1421, 1480, 1483, 1484, 1494, 1496, 1499, 1503, 1515, 1516, 1524, 1552, 1601, 1645, 1736, 2978, 2998, 3035, 3046, 3052, 3053, 3055, 3061, 3066, 3086, 3103, 3104, 3127, 3130, 3141, 3182, 3187, 3211, 3217, 3248, 3604
Zero-point energy: 964 kJ/mol
Entropy at 298.15 K (vibrations below 60 cm^-1 counted as 60): 630.3 J/(mol K)
Rotational constants (GHz): 0.346, 0.138, 0.130

CO[C@H]1CC[C@H]2SCO[C@@]2(NC(=O)c2ccc3ccsc3c2)CC1, C18H21NO3S2:

45
CO[C@H]1CC[C@H]2SCO[C@@]2(NC(=O)c2ccc3ccsc3c2)CC1
C -0.05 3.00 1.89
S 2.84 -4.90 0.54
C -0.32 -2.64 -0.60
C 1.13 -6.59 -0.42
H -2.09 -3.37 -1.54
C -0.84 -1.24 -0.68
O -1.67 -0.92 -1.51
H 1.59 -2.17 0.28
H 1.93 4.09 -0.78
S -0.95 0.66 3.12
C 0.93 -2.94 -0.07
H 0.05 3.23 2.95
N -0.32 -0.37 0.25
H -1.01 3.43 1.58
C 0.98 3.71 -0.37
H -2.38 -0.84 1.87
O -2.20 0.95 0.85
C 0.51 -5.31 -0.55
C -0.16 4.99 -2.00
H -1.39 -5.75 -1.48
H 0.94 1.11 1.73
H -3.31 0.55 2.50
C -1.14 -3.66 -1.12
H 0.81 2.47 -2.10
H 2.03 3.12 1.39
C 0.68 2.37 -1.03
C 2.36 -6.51 0.14
C -2.37 0.23 2.04
H 3.04 -7.33 0.35
C -0.75 -4.98 -1.09
H 1.23 4.68 1.50
C 1.33 -4.28 -0.06
H -1.40 2.70 -0.58
H 0.11 -0.81 1.05
H 0.67 -7.52 -0.73
C 1.11 3.65 1.15
H -0.83 5.85 -2.06
O -0.03 4.68 -0.63
C -0.73 1.85 -0.73
H 0.81 5.26 -2.44
C -0.08 1.49 1.74
C -0.83 0.97 0.50
H 1.44 1.64 -0.71
H -0.59 4.17 -2.57
H -1.12 1.28 -1.57

Vibrational wavenumbers, cm⁻¹: 17, 26, 44, 67, 69, 75, 100, 113, 141, 162, 195, 201, 204, 232, 242, 260, 288, 300, 318, 336, 341, 374, 391, 415, 419, 432, 466, 491, 498, 511, 526, 562, 573, 600, 615, 637, 667, 686, 703, 727, 747, 762, 776, 786, 790, 816, 828, 855, 866, 883, 898, 903, 908, 912, 943, 952, 970, 974, 989, 1019, 1041, 1066, 1075, 1086, 1102, 1112, 1133, 1137, 1147, 1153, 1161, 1183, 1192, 1193, 1223, 1228, 1230, 1248, 1253, 1272, 1281, 1294, 1321, 1333, 1348, 1350, 1372, 1375, 1376, 1387, 1401, 1406, 1411, 1420, 1476, 1480, 1491, 1494, 1498, 1505, 1515, 1518, 1522, 1523, 1540, 1601, 1646, 1748, 2969, 2997, 3029, 3041, 3042, 3051, 3058, 3059, 3082, 3088, 3091, 3105, 3137, 3143, 3146, 3184, 3188, 3214, 3218, 3248, 3587
Zero-point energy: 964 kJ/mol
Entropy at 298.15 K (vibrations below 60 cm^-1 counted as 60): 634.6 J/(mol K)
Rotational constants (GHz): 0.397, 0.097, 0.096

CO[C@H]1CC[C@@H]2SCO[C@]2(NC(=O)c2ccc3ccsc3c2)CC1, C18H21NO3S2:

45
CO[C@H]1CC[C@@H]2SCO[C@]2(NC(=O)c2ccc3ccsc3c2)CC1
C -5.08 0.77 -2.03
H 4.61 -1.84 1.06
H -1.46 -1.07 0.56
C 2.62 -1.98 0.31
C 3.52 -0.19 1.88
H 2.76 1.24 0.45
C 5.48 0.21 -0.26
S -4.47 1.82 -4.32
H -6.88 1.70 -4.70
H 4.46 0.23 2.24
C -6.31 0.93 -2.74
H -0.02 -1.73 3.94
H 2.35 -2.65 1.13
C -2.47 0.64 -1.01
C -2.68 1.17 -2.28
H 3.10 -0.76 2.71
C -6.13 1.47 -3.97
C 1.09 0.68 1.65
H 0.73 -1.90 -0.67
C -1.06 0.61 -0.52
C -3.98 1.22 -2.78
H -1.83 1.54 -2.84
C -3.56 0.19 -0.25
C 0.53 -0.60 0.97
S 0.64 0.53 3.41
O 0.36 -1.60 1.96
H -3.40 -0.18 0.75
H 5.84 0.48 -1.25
C 3.81 -1.15 0.73
H -1.28 -0.89 3.00
C -0.21 -1.05 3.12
C 2.58 0.95 1.49
H 1.65 -0.42 -0.84
N -0.82 -0.30 0.47
O -0.20 1.35 -0.96
H -5.69 -0.09 -0.14
H 2.81 1.83 2.10
C 1.38 -1.21 -0.14
H -7.28 0.65 -2.35
C -4.85 0.25 -0.74
O 4.27 -0.48 -0.44
H 0.56 1.53 1.24
H 2.94 -2.60 -0.53
H 5.35 1.12 0.33
H 6.22 -0.42 0.23

Vibrational wavenumbers, cm⁻¹: 16, 24, 29, 68, 78, 98, 102, 117, 150, 157, 170, 186, 201, 230, 234, 268, 286, 302, 327, 333, 350, 368, 391, 421, 427, 463, 479, 494, 502, 510, 519, 538, 574, 602, 604, 638, 667, 685, 704, 731, 736, 751, 767, 777, 787, 816, 822, 841, 865, 879, 889, 906, 918, 927, 930, 959, 970, 972, 994, 1018, 1048, 1065, 1080, 1089, 1093, 1102, 1140, 1145, 1147, 1158, 1166, 1185, 1199, 1201, 1218, 1231, 1242, 1245, 1257, 1264, 1275, 1295, 1317, 1338, 1349, 1355, 1377, 1380, 1386, 1389, 1403, 1414, 1418, 1425, 1476, 1480, 1485, 1487, 1494, 1501, 1507, 1512, 1522, 1523, 1528, 1599, 1646, 1723, 2968, 2995, 3040, 3042, 3044, 3047, 3055, 3059, 3083, 3085, 3105, 3125, 3132, 3133, 3136, 3180, 3196, 3205, 3217, 3247, 3605
Zero-point energy: 964 kJ/mol
Entropy at 298.15 K (vibrations below 60 cm^-1 counted as 60): 632.4 J/(mol K)
Rotational constants (GHz): 0.448, 0.093, 0.083

CO[C@H]1CC[C@@H]2SCO[C@@]2(NC(=O)c2ccc3ccsc3c2)CC1, C18H21NO3S2:

45
CO[C@H]1CC[C@@H]2SCO[C@@]2(NC(=O)c2ccc3ccsc3c2)CC1
H 1.95 0.18 3.21
H 0.51 3.65 -1.89
C -3.25 0.94 0.98
H 1.05 -0.22 -7.40
H -1.19 -2.36 -0.03
H 1.11 2.30 -6.73
C 0.51 2.76 -2.51
S 0.64 -0.90 -5.09
C 0.60 -2.26 1.15
H -1.10 -0.08 -0.57
H 0.44 -2.48 5.51
C 1.02 -1.94 4.77
H -3.18 1.37 -0.02
C 1.29 -0.15 2.40
C 0.92 0.18 -6.41
H -1.33 -3.14 1.52
S -3.32 -0.89 0.82
C 0.09 1.55 -0.39
H -0.49 0.38 3.49
C 0.74 1.66 -4.63
H 1.04 -1.72 0.31
C 0.33 0.35 -2.60
H 0.92 -3.30 1.07
N -0.59 0.47 0.11
O -2.12 1.25 1.75
H -1.84 -1.21 2.68
C -0.93 -2.26 1.03
H 0.19 1.68 2.52
O 0.42 -2.16 3.51
H 0.87 3.79 -4.35
C -1.06 0.34 1.47
H 1.03 -0.88 5.03
C -1.69 -1.06 1.62
C 0.31 1.53 -1.87
O 0.51 2.46 0.30
C -0.01 0.62 2.54
H 2.21 -2.06 2.52
C 0.72 2.84 -3.87
H 2.05 -2.31 4.78
C 1.19 -1.67 2.42
H 0.22 -0.62 -2.12
H 1.80 0.14 1.48
H -4.12 1.32 1.49
C 0.55 0.42 -3.98
C 0.95 1.49 -6.04

Vibrational wavenumbers, cm⁻¹: 17, 24, 44, 65, 72, 83, 94, 114, 125, 140, 161, 200, 214, 227, 230, 245, 268, 288, 304, 333, 360, 369, 401, 406, 421, 449, 481, 490, 512, 516, 522, 558, 581, 591, 616, 631, 683, 691, 701, 711, 746, 750, 771, 785, 786, 809, 826, 855, 862, 874, 898, 907, 910, 912, 930, 971, 973, 973, 989, 1023, 1053, 1067, 1077, 1086, 1097, 1102, 1135, 1146, 1154, 1167, 1182, 1186, 1200, 1206, 1226, 1230, 1238, 1249, 1258, 1280, 1300, 1308, 1325, 1337, 1348, 1359, 1375, 1381, 1382, 1395, 1400, 1415, 1416, 1420, 1477, 1482, 1486, 1494, 1497, 1505, 1508, 1520, 1520, 1524, 1545, 1601, 1645, 1746, 2969, 2999, 3037, 3039, 3045, 3052, 3060, 3065, 3081, 3087, 3100, 3117, 3136, 3137, 3141, 3178, 3188, 3213, 3218, 3248, 3582
Zero-point energy: 964 kJ/mol
Entropy at 298.15 K (vibrations below 60 cm^-1 counted as 60): 638.0 J/(mol K)
Rotational constants (GHz): 0.365, 0.113, 0.110